## Calculated conformers of CC#CCOC(=O)OCC(F)(F)F (isolated molecules, atoms numbered as in the SMILES, hydrogens last, ±0.1 kcal/mol)

conformer: shape | ΔE (kcal/mol)
- 1: C3-C4-O5-C6 80°; C4-O5-C6-O7 4°; O5-C6-O8-C9 -179°; C6-O8-C9-C10 -178°; O8-C9-C10-F11 -60° | 0.00
- 2: C3-C4-O5-C6 80°; C4-O5-C6-O7 4°; O5-C6-O8-C9 -179°; C6-O8-C9-C10 -178°; O8-C9-C10-F11 -180° | 0.00
- 3: C3-C4-O5-C6 176°; C4-O5-C6-O7 -1°; O5-C6-O8-C9 -178°; C6-O8-C9-C10 100°; O8-C9-C10-F11 61° | 0.16
- 4: C3-C4-O5-C6 -180°; C4-O5-C6-O7 0°; O5-C6-O8-C9 -180°; C6-O8-C9-C10 180°; O8-C9-C10-F11 61° | 0.25
- 5: C3-C4-O5-C6 180°; C4-O5-C6-O7 0°; O5-C6-O8-C9 -180°; C6-O8-C9-C10 -180°; O8-C9-C10-F11 -61° | 0.26